# Bonds broken and formed (calculated, isolated molecules, 298.15 K, bond dissociation enthalpies in kJ/mol, ±2 kJ/mol)

C=CC(C)CCOC + N → C=CC(C)CN + COC
Broken: C-C in C=CC(C)CCOC 366.0, N-H in N 448.6
Formed: C-N in C=CC(C)CN 362.7, C-H in COC 402.0
ΔH = 814.6 - 764.7 = 49.9 kJ/mol

CC(=O)OCOC(=O)C(N)N + OO → NC(N)C(=O)OCO + CC(=O)OO
Broken: C-O in CC(=O)OCOC(=O)C(N)N 376.8, O-O in OO 209.5
Formed: C-O in NC(N)C(=O)OCO 422.3, O-O in CC(=O)OO 191.6
ΔH = 586.3 - 613.9 = -27.6 kJ/mol

CC(CCS)P(=O)(O)O + [H][H] → C + O=P(O)(O)CCCS
Broken: C-C in CC(CCS)P(=O)(O)O 358.6, H-H in [H][H] 435.4
Formed: C-H in C 438.0, C-H in O=P(O)(O)CCCS 412.0
ΔH = 794.0 - 850.0 = -56.0 kJ/mol

C#Cc1cccc(NCF)c1 + O → Oc1cccc(NCF)c1 + C#C
Broken: C-C in C#Cc1cccc(NCF)c1 583.9, O-H in O 496.4
Formed: C-O in Oc1cccc(NCF)c1 466.9, C-H in C#C 557.2
ΔH = 1080.3 - 1024.1 = 56.2 kJ/mol

CC(C)(C)C1CCCCC1F + BrBr → Br + CC(C)(C)C1C(F)CCCC1Br
Broken: H-C in CC(C)(C)C1CCCCC1F 413.8, Br-Br in BrBr 192.5
Formed: H-Br in Br 364.7, C-Br in CC(C)(C)C1C(F)CCCC1Br 273.4
ΔH = 606.3 - 638.1 = -31.8 kJ/mol

COc1ccc(C(N)C(=O)NCN(C)C)cc1 + N → COc1ccc(N)cc1 + CN(C)CNC(=O)CN
Broken: C-C in COc1ccc(C(N)C(=O)NCN(C)C)cc1 369.4, N-H in N 448.6
Formed: C-N in COc1ccc(N)cc1 431.7, C-H in CN(C)CNC(=O)CN 349.3
ΔH = 818.0 - 781.0 = 37.0 kJ/mol

CC(=O)CCNC(=O)C(N)c1ccc(F)cc1 + CCl → CC(=O)CCNC(=O)C(C)N + Fc1ccc(Cl)cc1
Broken: C-C in CC(=O)CCNC(=O)C(N)c1ccc(F)cc1 360.7, C-Cl in CCl 349.7
Formed: C-C in CC(=O)CCNC(=O)C(C)N 302.3, C-Cl in Fc1ccc(Cl)cc1 405.7
ΔH = 710.4 - 708.0 = 2.4 kJ/mol